Enthalpies of isomers (calculated, isolated molecules, 298.15 K):

C15H14ClN3O3S (±1 kcal/mol)

isomer: ΔH relative to the lowest isomer listed (kcal/mol)
CC(=O)Nc1ccccc1[C@H](C(=O)OCCl)c1ncc(S)cn1: 0.0
C#CSc1c(CC)c(C(C)=O)c(C#CNC(C)=O)n1/C(Cl)=N/O: 133.6

C10H21NO4S2 (±0.3 kcal/mol)

CCO[C@H](CO)C[C@H]1CS[C@@H](C)[C@@H]1S(N)(=O)=O: 0.0
CCO[C@H](CO)C[C@@H]1CS[C@H](C)[C@@H]1S(N)(=O)=O: 4.9
CCO[C@H](CO)C[C@H]1CS[C@@H](C)[C@H]1S(N)(=O)=O: 4.4
CCO[C@H](CO)C[C@@H]1CS[C@H](C)[C@H]1S(N)(=O)=O: 2.1

C7H12F3NO (±0.2 kcal/mol)

NC[C@H]1CC[C@H](OC(F)(F)F)C1: 0.0
NC[C@H]1CC[C@@H](OC(F)(F)F)C1: 0.1

C19H35N3S (±1 kcal/mol)

CN[C@H]1CNC[C@H]2CCC[C@@H](C[C@H]3CC[C@H]4NCS[C@@H]4CC3)[C@@H]21: 9.1
C1C[C@H](CN[C@H]2CCNCN2)[C@@H]2CCS[C@H]3CCCC[C@@H]3[C@@H]2C1: 0.0

C8H7NO2S (±0.5 kcal/mol)

O=C1C[C@H](c2cccs2)C(=O)N1: 0.0
O=C(S)CC(=O)c1ccncc1: 22.7
N#CCC(=O)SCc1ccco1: 39.6
C#Cc1ncccc1S(C)(=O)=O: 72.6
CC#CN(C(=O)O)c1cccs1: 54.1
O=C[C@H]1NC(=O)[C@H]1c1cccs1: 37.9

C6H13NOS (±0.19 kcal/mol)

CN(C)/C=C\C[S@](C)=O: 3.5
CN(C)/C=C/C[S@](C)=O: 0.0

C8H9F3 (±0.2 kcal/mol)

C#CC[C@H]1CC[C@@H]1C(F)(F)F: 0.0
C#CC[C@H]1CC[C@H]1C(F)(F)F: 2.5

C5H13NO2S (±0.19 kcal/mol)

CC[C@](N)(O)C[S@@](C)=O: 0.0
CC[C@](N)(O)C[S@](C)=O: 0.2